Calculated conformers (gas phase, atoms numbered as in the SMILES, hydrogens last, from a machine-learned potential, ±0.4 kJ/mol)

CP(C)[C@H]1CCCC[C@@H]2CCC[C@H]21

conformer: shape | ΔE (kJ/mol)
1: C1-P2-C4-C5 145° | 0.00
2: C1-P2-C4-C5 -61° | 5.09
3: C1-P2-C4-C5 35° | 8.58
4: C1-P2-C4-C5 61° | 9.75

CP(C)[C@H]1CCCC[C@@H]2CCC[C@@H]21

1: C1-P2-C4-C5 -43° | 0.00
2: C1-P2-C4-C5 73° | 2.84
3: C1-P2-C4-C5 -165° | 5.02
4: C1-P2-C4-C5 52° | 6.20
5: C1-P2-C4-C5 53° | 11.08

CP(C)[C@H]1CCCC[C@H]2NCCCC[C@H]21

1: C1-P2-C4-C5 71° | 0.00
2: C1-P2-C4-C5 172° | 1.39
3: C1-P2-C4-C5 -33° | 3.11
4: C1-P2-C4-C5 -91° | 5.16

CP(C)[C@H]1CCCC[C@H]2NCCCC[C@@H]21

1: C1-P2-C4-C5 162° | 0.00
2: C1-P2-C4-C5 66° | 0.45
3: C1-P2-C4-C5 59° | 7.27
4: C1-P2-C4-C5 -47° | 8.84
5: C1-P2-C4-C5 56° | 11.35

CP(C)[C@H]1CCCC[C@@H]2NCCCC[C@H]12

1: C1-P2-C4-C5 62° | 0.00
2: C1-P2-C4-C5 175° | 5.97
3: C1-P2-C4-C5 -170° | 9.42
4: C1-P2-C4-C5 -42° | 11.04
5: C1-P2-C4-C5 -97° | 14.56

CP(C)[C@H]1CCCC[C@@H]2NCCCC[C@@H]12

1: C1-P2-C4-C5 73° | 0.00
2: C1-P2-C4-C5 -36° | 4.20
3: C1-P2-C4-C5 58° | 7.97
4: C1-P2-C4-C5 74° | 10.51